Reaction thermochemistry (computed, isolated molecules, 298.15 K, from a machine-learned potential, ±3 kJ/mol)

reaction: ΔH (kJ/mol), ΔG (kJ/mol)
CC(C)(C)CC(N)CC(=O)O + methylamine (CN) -> CNC(=O)CC(N)CC(C)(C)C + water (O): -26.2, -26.1
CC(C)(C)CC(N)CC(=O)O + chlorine (ClCl) -> CC(C)(C)CC(N)C(Cl)C(=O)O + hydrogen chloride (Cl): -113.4, -111.0
CC(C)(C)CC(N)CC=O + methane (C) -> isobutane (CC(C)C) + CCC(N)CC=O: 9.1, -0.1
CC(C)(C)CC(N)CC=O + hydrogen peroxide (OO) -> CC(C)(C)CC(N)CC(=O)O + water (O): -375.1, -366.1
CC(C)(C)CC(N)CCl -> C=C(N)CC(C)(C)C + hydrogen chloride (Cl): 33.7, -10.9
CC(C)(C)CC(N)CCl + chlorine (ClCl) -> CC(C)(C)C(Cl)C(N)CCl + hydrogen chloride (Cl): -121.0, -117.0
CC(C)(C)CC(N)CS + methane (C) -> CC(C)(C)CCN + CCS: 22.5, 10.2
CC(C)(C)CC(N)CS + chlorine (ClCl) -> CC(C)(CCl)CC(N)CS + hydrogen chloride (Cl): -126.9, -122.5
CC(C)(C)CC(N)CS(C)(=O)=O + chlorine (ClCl) -> CC(C)(C)C(Cl)C(N)CS(C)(=O)=O + hydrogen chloride (Cl): -127.2, -123.0
CC(C)(C)CC(N)CS(C)(=O)=O + chlorine (ClCl) -> CC(C)(C)CC(N)C(Cl)S(C)(=O)=O + hydrogen chloride (Cl): -111.9, -109.1
CC(C)CC(N)CBr + hydrogen chloride (Cl) -> CC(C)CC(N)CCl + hydrogen bromide (Br): 7.0, 5.6
CC(C)CC(N)CBr + chlorine (ClCl) -> CC(C)(Cl)CC(N)CBr + hydrogen chloride (Cl): -138.9, -134.8
CC(C)CC(N)CC#N + chlorine (ClCl) -> CC(C)CC(N)C(Cl)C#N + hydrogen chloride (Cl): -101.2, -98.1
CC(C)CC(N)CC#N + methane (C) -> hydrogen cyanide (C#N) + CCC(N)CC(C)C: 47.3, 45.4
CC(C)CC(N)CC(C)(C)C + methane (C) -> neopentane (CC(C)(C)C) + CC(C)CC(C)N: -2.0, -6.4
CC(C)CC(N)CC(C)(C)C + chlorine (ClCl) -> CC(C)(C)CC(N)CC(C)(C)Cl + hydrogen chloride (Cl): -136.4, -130.0